**Conformers (calculated, gas phase, atoms numbered as in the SMILES, hydrogens last, ±0.4 kJ/mol)**

**CC(=O)/C=C/[C@H](O)S(C)(=O)=O**

| conformer | shape | energy above the lowest (kJ/mol) |
| --- | --- | --- |
| 1 | C1-C2-C4-C5 2°; C4-C5-C6-O7 2°; C5-C6-O7-H18 -176°; C5-C6-S8-C9 58° | 0.00 |
| 2 | C1-C2-C4-C5 177°; C4-C5-C6-O7 0°; C5-C6-O7-H18 -173°; C5-C6-S8-C9 54° | 0.56 |
| 3 | C1-C2-C4-C5 -3°; C4-C5-C6-O7 -6°; C5-C6-O7-H18 -65°; C5-C6-S8-C9 -169° | 3.51 |
| 4 | C1-C2-C4-C5 -176°; C4-C5-C6-O7 -157°; C5-C6-O7-H18 -170°; C5-C6-S8-C9 50°; hydrogen bond O7-H···O11 2.29 Å | 4.10 |
| 5 | C1-C2-C4-C5 -1°; C4-C5-C6-O7 -157°; C5-C6-O7-H18 -171°; C5-C6-S8-C9 50°; hydrogen bond O7-H···O10 2.29 Å | 6.56 |

**CC(=O)/C=C\[C@H](O)S(C)(=O)=O**

| conformer | shape | energy above the lowest (kJ/mol) |
| --- | --- | --- |
| 1 | C1-C2-C4-C5 144°; C4-C5-C6-O7 48°; C5-C6-O7-H18 -38°; C5-C6-S8-C9 178°; hydrogen bond O7-H···O3 1.71 Å | 0.00 |
| 2 | C1-C2-C4-C5 162°; C4-C5-C6-O7 -142°; C5-C6-O7-H18 -164°; C5-C6-S8-C9 -82°; hydrogen bond O7-H···O11 2.22 Å | 7.35 |
| 3 | C1-C2-C4-C5 177°; C4-C5-C6-O7 -158°; C5-C6-O7-H18 -93°; C5-C6-S8-C9 -144°; hydrogen bond O7-H···O11 2.02 Å | 8.38 |
| 4 | C1-C2-C4-C5 -163°; C4-C5-C6-O7 -69°; C5-C6-O7-H18 72°; C5-C6-S8-C9 175°; hydrogen bond O7-H···O3 1.91 Å | 11.09 |

**COCc1cccnc1OC(F)(F)F**

| conformer | shape | energy above the lowest (kJ/mol) |
| --- | --- | --- |
| 1 | C1-O2-C3-C4 -180°; O2-C3-C4-C5 0°; N8-C9-O10-C11 1°; C9-O10-C11-F12 179° | 0.00 |
| 2 | C1-O2-C3-C4 -79°; O2-C3-C4-C5 -17°; N8-C9-O10-C11 6°; C9-O10-C11-F12 -65° | 3.53 |
| 3 | C1-O2-C3-C4 80°; O2-C3-C4-C5 14°; N8-C9-O10-C11 2°; C9-O10-C11-F12 61° | 3.54 |
| 4 | C1-O2-C3-C4 -72°; O2-C3-C4-C5 -53°; N8-C9-O10-C11 3°; C9-O10-C11-F12 -63° | 5.90 |

**C=C(C)CC(=N)OCCF**

| conformer | shape | energy above the lowest (kJ/mol) |
| --- | --- | --- |
| 1 | C1-C2-C4-C5 -105°; C2-C4-C5-N6 23°; C4-C5-O7-C8 -177°; C5-O7-C8-C9 -81°; O7-C8-C9-F10 -66° | 0.00 |
| 2 | C1-C2-C4-C5 -107°; C2-C4-C5-N6 28°; C4-C5-O7-C8 -178°; C5-O7-C8-C9 81°; O7-C8-C9-F10 67° | 0.39 |
| 3 | C1-C2-C4-C5 -104°; C2-C4-C5-N6 23°; C4-C5-O7-C8 -178°; C5-O7-C8-C9 -178°; O7-C8-C9-F10 70° | 0.68 |
| 4 | C1-C2-C4-C5 -104°; C2-C4-C5-N6 23°; C4-C5-O7-C8 -177°; C5-O7-C8-C9 -179°; O7-C8-C9-F10 -180° | 4.44 |
| 5 | C1-C2-C4-C5 104°; C2-C4-C5-N6 -23°; C4-C5-O7-C8 180°; C5-O7-C8-C9 -83°; O7-C8-C9-F10 -173° | 4.84 |

**C[Si](C)(C)/C=C/C(=O)O**

| conformer | shape | energy above the lowest (kJ/mol) |
| --- | --- | --- |
| 1 | C1-Si2-C5-C6 -60°; C5-C6-C7-O8 0°; C6-C7-O9-H21 180° | 0.00 |
| 2 | C1-Si2-C5-C6 -60°; C5-C6-C7-O8 -180°; C6-C7-O9-H21 180° | 1.26 |
| 3 | C1-Si2-C5-C6 -121°; C5-C6-C7-O8 168°; C6-C7-O9-H21 -4° | 17.54 |
| 4 | C1-Si2-C5-C6 180°; C5-C6-C7-O8 0°; C6-C7-O9-H21 1° | 22.09 |

**C[Si](C)(C)/C=C\C(=O)O**

| conformer | shape | energy above the lowest (kJ/mol) |
| --- | --- | --- |
| 1 | C1-Si2-C5-C6 -64°; C5-C6-C7-O8 0°; C6-C7-O9-H21 180° | 0.00 |
| 2 | C1-Si2-C5-C6 180°; C5-C6-C7-O8 -180°; C6-C7-O9-H21 -180° | 9.13 |
| 3 | C1-Si2-C5-C6 -64°; C5-C6-C7-O8 1°; C6-C7-O9-H21 0° | 20.26 |
| 4 | C1-Si2-C5-C6 161°; C5-C6-C7-O8 -136°; C6-C7-O9-H21 7° | 31.32 |